Calculated geometry (isolated molecules, Å, at the energy minimum)

N[C@@H]1CC[C@H](NC(=O)c2ccc3ccsc3c2)C[C@@H]2CCOC[C@@H]21, C19H24N2O2S:

48
N[C@@H]1CC[C@H](NC(=O)c2ccc3ccsc3c2)C[C@@H]2CCOC[C@@H]21 C19H24N2O2S
N 3.552 -1.053 -1.700
C 2.377 -1.389 -2.506
C 1.609 -0.124 -2.884
C 1.078 0.749 -1.754
C 0.153 0.044 -0.768
N -0.545 1.072 -0.005
C -1.701 0.801 0.648
O -2.205 -0.313 0.641
C -2.336 1.948 1.370
C -1.606 3.068 1.814
C -2.229 4.105 2.480
C -3.611 4.046 2.712
C -4.464 4.993 3.368
C -5.757 4.581 3.405
S -6.008 3.044 2.660
C -4.326 2.916 2.269
C -3.698 1.862 1.609
C 0.918 -0.871 0.189
C 1.217 -2.286 -0.310
C 2.339 -2.874 0.554
C 2.801 -4.229 0.060
O 3.151 -4.169 -1.316
C 2.002 -3.854 -2.082
C 1.490 -2.439 -1.822
H 4.152 -0.429 -2.226
H 4.086 -1.897 -1.531
H 2.669 -1.838 -3.467
H 0.776 -0.425 -3.524
H 2.263 0.494 -3.507
H 0.531 1.577 -2.213
H 1.913 1.179 -1.194
H -0.611 -0.530 -1.300
H -0.244 2.026 -0.091
H -0.535 3.107 1.669
H -1.656 4.953 2.830
H -4.122 5.928 3.784
H -6.596 5.102 3.834
H -4.234 0.983 1.281
H 1.858 -0.374 0.441
H 0.337 -0.964 1.107
H 0.320 -2.890 -0.130
H 1.987 -2.962 1.585
H 3.184 -2.186 0.554
H 2.014 -4.981 0.193
H 3.690 -4.565 0.590
H 2.285 -3.975 -3.127
H 1.210 -4.580 -1.854
H 0.523 -2.383 -2.336

Rotational constants (GHz): 0.690, 0.075, 0.072

C#CC/C=C\N(C)CBr, C7H10BrN:

19
C#CC/C=C\N(C)CBr C7H10BrN
C -3.076 0.615 1.428
C -1.889 0.645 1.640
C -0.440 0.667 1.859
C 0.310 1.390 0.767
C 0.721 0.958 -0.433
N 0.538 -0.255 -1.098
C 1.546 -0.594 -2.088
C -0.124 -1.331 -0.523
Br 1.041 -2.460 0.720
H -4.122 0.596 1.253
H -0.241 1.169 2.805
H -0.078 -0.355 1.976
H 0.530 2.431 0.963
H 1.261 1.665 -1.050
H 2.454 -0.978 -1.619
H 1.789 0.290 -2.672
H 1.148 -1.355 -2.756
H -0.408 -2.063 -1.267
H -0.958 -1.034 0.097

Rotational constants (GHz): 1.379, 0.760, 0.587

Cc1ccc([C@@H](O)/C=C/C(C)(C)C)cc1, C14H20O:

35
Cc1ccc([C@@H](O)/C=C/C(C)(C)C)cc1 C14H20O
C -1.023 5.191 -1.382
C -0.458 3.977 -0.701
C -0.101 2.847 -1.442
C 0.407 1.718 -0.819
C 0.577 1.684 0.566
C 1.142 0.437 1.207
O 1.248 0.665 2.608
C 0.283 -0.759 0.924
C 0.727 -1.832 0.268
C -0.053 -3.067 -0.096
C -1.480 -3.029 0.436
C 0.674 -4.286 0.477
C -0.082 -3.177 -1.624
C 0.226 2.802 1.311
C -0.286 3.934 0.678
H -0.436 5.455 -2.261
H -2.046 5.012 -1.713
H -1.034 6.047 -0.710
H -0.222 2.857 -2.518
H 0.673 0.850 -1.410
H 2.139 0.257 0.787
H 1.521 -0.164 3.007
H -0.738 -0.694 1.282
H 1.763 -1.831 -0.070
H -2.033 -2.184 0.025
H -2.003 -3.943 0.154
H -1.495 -2.953 1.523
H 1.703 -4.331 0.117
H 0.696 -4.247 1.567
H 0.170 -5.205 0.177
H -0.607 -2.328 -2.062
H 0.930 -3.200 -2.033
H -0.591 -4.092 -1.929
H 0.359 2.789 2.382
H -0.550 4.799 1.273

Rotational constants (GHz): 1.161, 0.265, 0.233

CN(C)/C(=C/C(N)=O)ON(C#CCO)c1cc[nH]c1C(F)(F)F, C13H15F3N4O3:

38
CN(C)/C(=C/C(N)=O)ON(C#CCO)c1cc[nH]c1C(F)(F)F C13H15F3N4O3
C 0.828 -2.844 -0.198
N 0.997 -1.882 0.879
C 1.400 -2.477 2.133
C 1.480 -0.637 0.585
C 2.396 0.040 1.314
C 2.818 1.450 1.228
N 2.248 2.260 0.290
O 3.649 1.880 2.015
O 0.982 -0.067 -0.565
N -0.503 -0.150 -0.609
C -0.845 -0.359 -1.902
C -1.165 -0.610 -3.039
C -1.590 -0.877 -4.413
O -1.608 0.276 -5.238
C -1.045 1.022 -0.026
C -1.123 2.321 -0.592
C -1.673 3.134 0.364
N -1.925 2.380 1.475
C -1.554 1.088 1.252
C -1.752 0.055 2.304
F -2.713 0.457 3.157
F -0.657 -0.154 3.042
F -2.121 -1.116 1.798
H 1.744 -3.426 -0.347
H 0.018 -3.525 0.058
H 0.581 -2.343 -1.126
H 0.758 -3.335 2.325
H 2.442 -2.819 2.114
H 1.279 -1.760 2.939
H 2.924 -0.496 2.087
H 2.680 3.159 0.180
H 1.750 1.854 -0.479
H -0.890 -1.567 -4.879
H -2.569 -1.361 -4.395
H -2.158 0.934 -4.810
H -0.813 2.608 -1.582
H -1.905 4.183 0.345
H -2.364 2.703 2.318

Rotational constants (GHz): 0.279, 0.203, 0.185

C=C(C)/C=C/[C@@H]1C[C@@H]1c1ccncc1, C13H15N:

29
C=C(C)/C=C/[C@@H]1C[C@@H]1c1ccncc1 C13H15N
C 2.865 -1.962 2.516
C 1.725 -1.543 1.946
C 0.596 -2.490 1.663
C 1.568 -0.139 1.579
C 0.474 0.386 1.009
C 0.348 1.801 0.633
C -1.005 2.471 0.686
C -0.392 2.174 -0.645
C -0.928 1.105 -1.529
C -2.277 0.769 -1.569
C -2.702 -0.241 -2.426
N -1.889 -0.927 -3.230
C -0.593 -0.598 -3.189
C -0.072 0.393 -2.369
H 3.009 -2.997 2.792
H 3.675 -1.273 2.713
H -0.315 -2.172 2.172
H 0.375 -2.525 0.595
H 0.844 -3.494 1.998
H 2.413 0.509 1.789
H -0.376 -0.252 0.789
H 1.202 2.420 0.872
H -1.052 3.498 1.013
H -1.831 1.851 1.004
H 0.033 3.016 -1.176
H -2.993 1.289 -0.948
H -3.750 -0.510 -2.468
H 0.059 -1.162 -3.843
H 0.989 0.601 -2.374

Rotational constants (GHz): 1.012, 0.417, 0.339

C=C(C)/C=C/[C@@H]1C[C@H]1c1ccncc1, C13H15N:

29
C=C(C)/C=C/[C@@H]1C[C@H]1c1ccncc1 C13H15N
C 0.375 -0.129 -4.777
C 0.719 -0.633 -3.582
C 1.930 -1.502 -3.417
C -0.099 -0.333 -2.410
C 0.142 -0.779 -1.169
C -0.669 -0.447 0.022
C -1.571 0.741 0.063
C -0.291 0.764 0.864
C -0.317 0.690 2.338
C 0.650 1.349 3.095
C 0.609 1.266 4.482
N -0.314 0.582 5.161
C -1.238 -0.048 4.431
C -1.285 -0.026 3.044
H -0.501 0.496 -4.887
H 0.959 -0.332 -5.663
H 2.438 -1.637 -4.369
H 2.633 -1.060 -2.710
H 1.655 -2.484 -3.030
H -0.965 0.297 -2.585
H 0.994 -1.426 -0.991
H -0.980 -1.299 0.615
H -2.494 0.659 0.618
H -1.614 1.384 -0.803
H 0.505 1.371 0.452
H 1.429 1.922 2.611
H 1.356 1.776 5.077
H -1.984 -0.601 4.987
H -2.072 -0.563 2.532

Rotational constants (GHz): 2.266, 0.243, 0.235